Enthalpies of isomers (calculated, gas phase, 298.15 K):

C7H12O4S (±0.5 kcal/mol)

| isomer | relative enthalpy (kcal/mol) |
| --- | --- |
| C=C[C@H]1CO[C@@H](OS(C)(=O)=O)C1 | 23.9 |
| CC(=O)O[C@H]1CC[C@@H]1S(C)(=O)=O | 15.9 |
| CC(=O)C[C@H](CC=O)S(C)(=O)=O | 12.3 |
| COC(=O)CSC(=O)CCCO | 1.1 |
| O=C(O)CCOC(=S)CCCO | 0.0 |

C9H15NO2 (±0.2 kcal/mol)

| isomer | relative enthalpy (kcal/mol) |
| --- | --- |
| CO/C(CC=O)=N\CC1CCC1 | 4.1 |
| CO/C(CC=O)=N/CC1CCC1 | 0.0 |

C3H7BO5 (±0.4 kcal/mol)

| isomer | relative enthalpy (kcal/mol) |
| --- | --- |
| O=C(O)COCB(O)O | 39.2 |
| COC(=O)OCB(O)O | 34.6 |
| CC(=O)OCOB(O)O | 4.3 |
| O=C(O)CCOB(O)O | 0.0 |

C6H11BO4S (±0.5 kcal/mol)

| isomer | relative enthalpy (kcal/mol) |
| --- | --- |
| C=C(CO/C=C\[S@](C)=O)B(O)O | 71.7 |
| CC(=O)CCSC(=O)CB(O)O | 9.5 |
| CC(=O)CCC(=O)SCB(O)O | 9.2 |
| O=C(O)[C@H]1CCCS[C@@H]1B(O)O | 0.0 |

C12H19N (±0.2 kcal/mol)

| isomer | relative enthalpy (kcal/mol) |
| --- | --- |
| C=C[C@H](N/C=C\C1CCC1)C(=C)C | 0.7 |
| C=C[C@H](N/C=C/C1CCC1)C(=C)C | 0.0 |

C10H12FNOS (±0.6 kcal/mol)

| isomer | relative enthalpy (kcal/mol) |
| --- | --- |
| C/N=C(\Cc1ccc(F)cc1)[S@](C)=O | 36.4 |
| C/N=C(/C[S@](C)=O)c1ccc(F)cc1 | 34.6 |
| Nc1ccc(CC(=S)OCCF)cc1 | 13.5 |
| NCCC(=O)SCc1ccc(F)cc1 | 2.8 |
| Nc1ccc(CSC(=O)CCF)cc1 | 0.0 |